**Geometry (calculated, isolated molecules, Å, at the energy minimum)**

26
C11H11NO3
C -4.61 0.64 1.88
H -5.15 1.16 1.09
H 2.62 -2.58 -1.88
H 3.81 0.96 -1.93
H 0.45 -2.38 0.05
C 0.85 0.94 -0.59
H 1.99 2.57 -1.32
H -0.60 2.50 -0.13
C 2.89 0.66 -1.47
C -2.54 1.10 0.92
H -1.71 -1.50 0.89
C -0.98 -0.84 0.47
H 3.85 -1.88 0.53
C 1.16 -0.43 -0.55
C -1.26 0.54 0.41
H -4.45 1.33 2.71
N 1.92 1.59 -1.16
C 0.22 -1.33 -0.00
C 2.46 -0.59 -1.12
H -5.16 -0.23 2.22
O 3.47 -2.53 -0.07
O -3.37 0.14 1.39
O -2.83 2.27 0.92
H 4.13 -1.68 -1.85
C 3.21 -1.87 -1.30
C -0.35 1.45 -0.11

Structure: COC(=O)c1ccc2c(CO)c[nH]c2c1